# Conformers (calculated, gas phase, atoms numbered as in the SMILES, hydrogens last, from a machine-learned potential, ±0.1 kcal/mol)

## Cc1nccc(NS(=O)(=O)c2nnco2)c1Br

conformer: shape | energy above the lowest (kcal/mol)
1: C5-C6-N7-S8 -40°; C6-N7-S8-O9 51°; N7-S8-C11-N12 -13° | 0.00
2: C5-C6-N7-S8 -97°; C6-N7-S8-O9 -36°; N7-S8-C11-N12 17° | 4.19

## COC(=O)c1ccc(C(=O)CCOc2nccc(NO)n2)c(C)c1

1: C1-O2-C3-O4 0°; O2-C3-C5-C6 -1°; C7-C8-C9-O10 -178°; C8-C9-C11-C12 179°; C9-C11-C12-O13 -174° | 0.00
2: C1-O2-C3-O4 0°; O2-C3-C5-C6 -1°; C7-C8-C9-O10 164°; C8-C9-C11-C12 -173°; C9-C11-C12-O13 -177° | 0.04
3: C1-O2-C3-O4 0°; O2-C3-C5-C6 178°; C7-C8-C9-O10 152°; C8-C9-C11-C12 -156°; C9-C11-C12-O13 69° | 0.13
4: C1-O2-C3-O4 -3°; O2-C3-C5-C6 167°; C7-C8-C9-O10 132°; C8-C9-C11-C12 -25°; C9-C11-C12-O13 -47°; hydrogen bond O20-H···N21 1.90 Å | 0.31
5: C1-O2-C3-O4 0°; O2-C3-C5-C6 4°; C7-C8-C9-O10 48°; C8-C9-C11-C12 -150°; C9-C11-C12-O13 70° | 1.12